## Bond dissociation enthalpy by substituent, computed (isolated molecules, 298.15 K, ±2 kJ/mol)

substituent,molecule,product,bond dissociation enthalpy (kJ/mol)
isopropyl,CC(C)COC(=O)OCS(C)=O,CC(C)COC(=O)O[CH]S(C)=O + [H],414
acetoxy,CC(=O)OCOC(=O)OCS(C)=O,CC(=O)OCOC(=O)O[CH]S(C)=O + [H],419
methyl,CCOC(=O)OCS(C)=O,CCOC(=O)O[CH]S(C)=O + [H],413
trimethylsilyl,CS(=O)COC(=O)OC[Si](C)(C)C,CS(=O)[CH]OC(=O)OC[Si](C)(C)C + [H],417
acetamido,CC(=O)NCOC(=O)OCS(C)=O,CC(=O)NCOC(=O)O[CH]S(C)=O + [H],407
H,COC(=O)OCS(C)=O,COC(=O)O[CH]S(C)=O + [H],413
4-cyanophenyl,CS(=O)COC(=O)OCc1ccc(C#N)cc1,CS(=O)[CH]OC(=O)OCc1ccc(C#N)cc1 + [H],418
hydroxymethyl,CS(=O)COC(=O)OCCO,CS(=O)[CH]OC(=O)OCCO + [H],417

substituent,molecule,product,bond dissociation enthalpy (kJ/mol)
H,CC(C=O)c1ccncc1,C[CH]c1ccncc1 + [CH]=O,295
hydroxy,O=CC(CO)c1ccncc1,[CH]=O + OC[CH]c1ccncc1,308
isopropenyl,C=C(C)CC(C=O)c1ccncc1,C=C(C)C[CH]c1ccncc1 + [CH]=O,296
trifluoromethoxy,O=CC(COC(F)(F)F)c1ccncc1,[CH]=O + FC(F)(F)OC[CH]c1ccncc1,300
4-methoxyphenyl,COc1ccc(CC(C=O)c2ccncc2)cc1,COc1ccc(C[CH]c2ccncc2)cc1 + [CH]=O,302
cyano,N#CCC(C=O)c1ccncc1,N#CC[CH]c1ccncc1 + [CH]=O,301

substituent,molecule,product,bond dissociation enthalpy (kJ/mol)
acetoxy,CCc1cccc(NC(=O)COC(C)=O)c1,CCc1cccc([N]C(=O)COC(C)=O)c1 + [H],400
cyano,CCc1cccc(NC(=O)CC#N)c1,CCc1cccc([N]C(=O)CC#N)c1 + [H],414
hydroxymethyl,CCc1cccc(NC(=O)CCO)c1,CCc1cccc([N]C(=O)CCO)c1 + [H],403
carbamoyl,CCc1cccc(NC(=O)CC(N)=O)c1,CCc1cccc([N]C(=O)CC(N)=O)c1 + [H],408
ethynyl,C#CCC(=O)Nc1cccc(CC)c1,C#CCC(=O)[N]c1cccc(CC)c1 + [H],411
acetamido,CCc1cccc(NC(=O)CNC(C)=O)c1,CCc1cccc([N]C(=O)CNC(C)=O)c1 + [H],409
bromo,CCc1cccc(NC(=O)CBr)c1,CCc1cccc([N]C(=O)CBr)c1 + [H],407
tert-butyl,CCc1cccc(NC(=O)CC(C)(C)C)c1,CCc1cccc([N]C(=O)CC(C)(C)C)c1 + [H],403